Computed positions (pm), molecules relaxed and distorted. Atoms in the order of the SMILES, hydrogens last

CC(=O)[C@H](C)OO

Relaxed:
atom x y z
C1 -27.1 173.3 71.6
C2 61.3 64.2 17.6
O3 182.0 68.4 28.0
C4 -7.9 -52.9 -51.2
C5 -102.9 -124.9 42.9
O6 84.5 -150.2 -93.5
O7 167.4 -89.6 -195.2
H8 -110.8 193.1 4.8
H9 -68.3 141.7 167.5
H10 31.5 263.5 86.5
H11 -62.0 -13.4 -137.9
H12 -181.9 -58.0 76.5
H13 -48.8 -162.1 129.8
H14 -148.1 -209.1 -8.8
H15 231.2 -43.9 -138.3

580 zJ higher:
atom x y z
C1 -26.5 159.5 72.2
C2 59.8 59.2 18.0
O3 173.3 64.8 33.4
C4 -22.0 -52.4 -37.0
C5 -105.5 -117.1 47.8
O6 98.9 -137.0 -102.3
O7 166.9 -83.0 -189.8
H8 -111.3 198.0 13.3
H9 -73.7 147.4 176.6
H10 28.4 254.2 73.9
H11 -59.7 -17.6 -136.2
H12 -179.0 -57.3 74.2
H13 -51.6 -164.6 120.1
H14 -140.0 -202.2 -11.7
H15 226.9 -40.2 -143.3

FCc1ccc([C@H]2CO2)cc1

Relaxed:
atom x y z
F1 130.3 -380.1 -76.5
C2 184.9 -275.4 -4.3
C3 98.7 -152.8 -12.8
C4 137.2 -38.3 57.2
C5 61.0 77.2 51.1
C6 -55.6 80.2 -25.5
C7 -139.7 202.3 -31.3
C8 -179.1 274.2 90.2
O9 -77.1 325.5 4.6
C10 -93.3 -33.6 -95.9
C11 -16.9 -149.9 -89.5
H12 195.0 -308.6 99.0
H13 284.1 -255.9 -44.9
H14 228.0 -39.5 116.4
H15 92.1 166.5 103.5
H16 -205.3 209.6 -117.4
H17 -144.0 236.7 185.6
H18 -271.0 331.3 91.6
H19 -182.8 -31.8 -156.6
H20 -46.8 -237.9 -144.3

71 zJ higher:
atom x y z
F1 130.3 -379.6 -77.5
C2 188.4 -274.4 -9.2
C3 98.4 -151.5 -17.1
C4 139.2 -37.9 53.1
C5 60.3 78.5 49.8
C6 -53.1 75.4 -25.6
C7 -139.4 202.2 -31.1
C8 -180.1 274.7 92.1
O9 -76.0 333.1 4.3
C10 -94.2 -33.5 -93.8
C11 -20.2 -148.7 -88.8
H12 195.9 -306.6 94.6
H13 283.4 -256.0 -42.6
H14 226.7 -39.7 115.4
H15 89.9 167.4 107.7
H16 -207.1 211.6 -119.6
H17 -138.7 238.8 187.4
H18 -273.1 331.8 91.7
H19 -180.5 -33.5 -156.2
H20 -47.2 -239.0 -145.1

CCOC(=O)/C=C/Cc1ccccc1

Relaxed:
atom x y z
C1 26.5 -219.8 422.1
C2 -39.2 -270.3 296.2
O3 -22.3 -168.9 195.8
C4 -74.0 -199.4 75.5
O5 -130.8 -303.4 52.0
C6 -51.2 -89.5 -20.8
C7 -94.7 -101.2 -146.3
C8 -77.6 1.3 -254.6
C9 -4.8 125.6 -211.7
C10 -74.6 234.7 -160.2
C11 -7.0 347.9 -116.1
C12 131.8 353.3 -123.1
C13 202.3 245.1 -174.6
C14 134.2 132.0 -218.4
H15 15.9 -293.8 501.2
H16 -19.8 -127.0 455.1
H17 132.5 -201.7 405.6
H18 6.1 -362.7 260.5
H19 -145.6 -288.5 309.8
H20 1.4 -2.2 14.8
H21 -146.5 -192.7 -173.2
H22 -176.7 27.3 -292.8
H23 -25.0 -46.0 -338.0
H24 -182.6 230.6 -154.4
H25 -62.6 431.7 -76.7
H26 184.5 441.2 -89.1
H27 310.2 248.6 -180.5
H28 189.6 47.8 -258.1

1748 zJ higher:
atom x y z
C1 32.3 -237.0 429.7
C2 -46.9 -280.9 288.2
O3 -23.6 -173.7 193.8
C4 -58.9 -203.0 79.0
O5 -133.3 -316.3 58.4
C6 -48.3 -102.2 -25.4
C7 -98.0 -113.4 -126.7
C8 -74.2 -1.7 -260.8
C9 2.8 134.8 -200.9
C10 -82.5 243.8 -163.1
C11 0.8 342.2 -102.1
C12 154.2 360.0 -129.4
C13 203.2 254.7 -181.5
C14 141.1 127.2 -206.7
H15 33.9 -296.1 498.1
H16 -26.1 -118.0 448.6
H17 127.1 -210.1 392.7
H18 9.3 -363.5 258.5
H19 -126.7 -288.3 309.0
H20 17.9 -7.0 -20.9
H21 -149.8 -184.7 -172.7
H22 -167.2 32.5 -297.1
H23 -25.9 -44.6 -336.7
H24 -181.9 242.7 -152.4
H25 -69.7 422.3 -75.0
H26 185.1 451.1 -86.4
H27 324.0 253.6 -176.8
H28 187.9 35.0 -243.9

CCc1ccc(C)s1

Relaxed:
atom x y z
C1 -16.2 -156.2 -247.6
C2 -65.8 -17.2 -208.1
C3 -40.8 15.5 -64.4
C4 -131.9 32.4 35.8
C5 -72.2 60.2 162.2
C6 64.0 64.4 157.7
C7 159.9 92.4 268.9
S8 119.5 33.7 -2.8
H9 -37.0 -176.4 -352.5
H10 -64.9 -232.8 -187.3
H11 91.3 -164.9 -232.0
H12 -173.3 -10.1 -225.3
H13 -18.8 57.7 -272.1
H14 -238.4 25.2 19.3
H15 -128.0 76.8 253.3
H16 212.7 186.5 253.2
H17 234.4 13.6 278.5
H18 105.4 99.5 362.8

782 zJ higher:
atom x y z
C1 -9.5 -142.7 -244.9
C2 -62.6 -12.6 -217.4
C3 -23.9 26.3 -89.1
C4 -125.8 12.9 36.6
C5 -69.0 55.4 158.9
C6 69.8 67.0 169.1
C7 147.0 98.5 273.2
S8 127.3 46.8 0.0
H9 -24.1 -189.0 -344.8
H10 -65.5 -235.9 -189.9
H11 88.9 -174.5 -226.1
H12 -183.2 -18.8 -235.5
H13 -23.9 72.2 -279.8
H14 -242.9 46.7 21.7
H15 -123.3 80.4 276.1
H16 210.3 190.9 237.6
H17 223.5 15.1 283.5
H18 92.4 100.7 372.4

N#CCCN(C=O)Cc1ccc(N)cc1

1100 zJ higher:
atom x y z
N1 -402.4 -18.9 -139.7
C2 -300.5 -10.7 -204.2
C3 -179.5 15.5 -292.0
C4 -56.0 0.8 -209.7
N5 -42.3 -129.3 -131.7
C6 -0.8 -229.2 -196.3
O7 33.3 -211.3 -326.4
C8 -75.6 -132.0 -5.5
C9 11.5 -26.1 96.7
C10 144.5 -51.8 76.6
C11 230.3 53.6 163.5
C12 158.8 133.7 267.6
N13 233.2 223.7 327.4
C14 27.6 145.4 241.1
C15 -57.1 59.3 175.3
H16 -180.8 -46.6 -358.9
H17 -176.6 99.9 -353.0
H18 39.8 17.9 -269.3
H19 -56.5 88.0 -143.1
H20 13.4 -306.7 -146.3
H21 -182.6 -101.3 21.2
H22 -47.7 -234.5 34.9
H23 196.2 -111.7 16.4
H24 328.6 46.2 150.8
H25 324.4 188.3 331.8
H26 193.8 270.4 421.0
H27 -32.5 208.1 322.5
H28 -164.6 62.9 181.2

Relaxed:
atom x y z
N1 -394.6 -19.6 -143.5
C2 -303.1 -5.5 -212.7
C3 -183.2 12.0 -294.7
C4 -56.3 9.7 -209.2
N5 -39.7 -116.4 -139.7
C6 6.1 -222.4 -210.3
O7 32.7 -219.0 -329.1
C8 -73.8 -126.3 1.5
C9 9.0 -34.7 87.7
C10 148.3 -39.2 84.1
C11 224.7 44.4 163.8
C12 163.2 135.5 250.4
N13 240.0 223.9 326.1
C14 24.0 140.7 254.2
C15 -51.7 56.6 173.4
H16 -178.1 -68.2 -368.3
H17 -190.7 106.7 -348.1
H18 29.1 24.5 -275.0
H19 -58.1 89.3 -135.0
H20 17.3 -313.0 -149.1
H21 -179.7 -104.2 15.6
H22 -58.5 -230.5 30.0
H23 198.0 -108.6 17.3
H24 332.8 39.9 159.2
H25 333.1 191.6 346.4
H26 194.3 258.7 408.6
H27 -25.2 211.4 319.7
H28 -159.7 62.3 177.3

C=C[C@H](Br)CCN(C)C

Relaxed:
atom x y z
C1 152.7 109.0 224.2
C2 207.7 47.1 119.9
C3 151.9 -77.3 60.7
Br4 287.6 -219.3 76.0
C5 113.9 -62.8 -85.8
C6 -1.4 35.3 -103.2
N7 -118.8 -0.8 -25.1
C8 -214.6 108.3 -26.4
C9 -181.1 -122.0 -75.4
H10 64.3 69.2 272.3
H11 194.4 200.6 263.5
H12 296.1 87.5 71.8
H13 67.6 -113.1 119.0
H14 200.1 -26.8 -142.2
H15 88.4 -160.6 -126.4
H16 -26.0 43.2 -210.5
H17 30.7 134.1 -70.0
H18 -300.9 81.8 34.3
H19 -168.8 197.7 15.7
H20 -249.9 131.8 -128.1
H21 -113.4 -206.7 -65.7
H22 -210.3 -112.9 -181.2
H23 -270.3 -143.6 -16.9

528 zJ higher:
atom x y z
C1 154.7 105.7 230.8
C2 215.9 49.7 116.9
C3 162.8 -88.7 58.0
Br4 286.6 -210.5 76.2
C5 115.7 -60.5 -85.8
C6 -0.4 40.0 -93.2
N7 -124.6 -4.3 -28.5
C8 -217.0 102.8 -32.6
C9 -164.6 -121.0 -79.5
H10 77.0 66.4 273.7
H11 190.3 207.5 258.8
H12 294.6 98.7 81.1
H13 80.3 -124.0 120.4
H14 197.4 -33.4 -138.1
H15 87.6 -162.9 -122.4
H16 -32.7 41.2 -208.8
H17 43.7 130.8 -69.4
H18 -309.9 72.0 31.8
H19 -164.0 195.4 14.1
H20 -253.6 145.8 -115.9
H21 -103.6 -208.7 -66.1
H22 -211.7 -123.0 -179.8
H23 -272.6 -142.4 -17.2